Geometry (calculated, isolated molecules, Å, at the energy minimum)

29
C10H17NS
C 0.765 2.683 -1.072
H -1.453 -1.500 2.537
N 1.684 1.974 -0.156
C -2.403 -0.842 0.717
C -2.076 -0.403 -0.717
H -3.169 -1.618 0.714
H -1.810 -1.261 -1.340
H -0.156 0.524 1.923
H -0.895 -2.323 1.099
C -1.178 -1.343 1.492
H -2.940 0.084 -1.169
H 1.364 2.115 0.794
H 3.331 -0.849 -0.817
S -0.512 1.655 -1.975
H 1.060 -1.578 -1.663
H 0.928 -2.383 -0.079
H 1.326 3.137 -1.887
H 1.580 0.558 -1.574
H 2.702 -0.841 0.848
C 1.129 -1.443 -0.585
C 2.452 -0.687 -0.198
H -1.157 1.244 0.201
C -0.895 0.540 -0.597
C 0.357 -0.180 -0.073
C 1.613 0.567 -0.484
C 0.051 -0.421 1.411
H -2.830 0.019 1.239
H 0.248 3.466 -0.522
H 0.884 -0.895 1.932
SMILES: C1CC[C@]23CC[C@@H]2NCS[C@H]3C1